Calculated enthalpies of homolysis of OCCOCCO (gas phase, 298.15 K, from a machine-learned potential, ±0.019 eV)

bond: radicals formed | enthalpy of homolysis (eV)
O-H: [O]CCOCCO + hydrogen atom, [H] | 4.626
C-H: OC[CH]OCCO + hydrogen atom, [H] | 4.190
C-H: O[CH]COCCO + hydrogen atom, [H] | 4.176
C-O: hydroxyl radical, [OH] + [CH2]COCCO | 4.157
C-O: [CH2]CO + [O]CCO | 3.808
C-C: [CH2]O + [CH2]OCCO | 3.694